## Reaction thermochemistry (computed, isolated molecules, 298.15 K, ±0.7 kcal/mol)

reaction: type; reaction enthalpy (kcal/mol)
C=CC(O)(C#N)C[N+](=O)[O-] + methane (C) ⇌ C=CC(O)C[N+](=O)[O-] + acetonitrile (CC#N): exchange of groups with methane; -3.6
C=CC(O)(C#N)C[N+](=O)[O-] + water (O) ⇌ N#CC(O)(CCO)C[N+](=O)[O-]: addition of water to the C=C bond; -12.0
C=CC(O)(C#N)C[N+](=O)[O-] + hydrogen chloride (Cl) ⇌ N#CC(O)(CCCl)C[N+](=O)[O-]: addition of hydrogen chloride to the C=C bond; -15.8
C=CC(O)(C#N)C[N+](=O)[O-] + water (O) ⇌ C=CC(O)(C[N+](=O)[O-])C(N)=O: addition of water to the C≡N bond; -26.7
C=CC(O)(C#N)C[N+](=O)[O-] + 1,3-butadiene (C=CC=C) ⇌ N#CC(O)(C[N+](=O)[O-])C1CC=CCC1: Diels-Alder reaction with 1,3-butadiene; -41.8
C=CC(O)(C#N)C[N+](=O)[O-] + chlorine (ClCl) ⇌ C=CC(O)(C#N)C(Cl)[N+](=O)[O-] + hydrogen chloride (Cl): chlorination of a saturated carbon; -21.9
C=CC(O)(C#N)C[N+](=O)[O-] + hydrogen ([H][H]) ⇌ CCC(O)(C#N)C[N+](=O)[O-]: hydrogenation of the C=C bond; -33.3
C=CC(O)(C#N)C[N+](=O)[O-] + hydrogen bromide (Br) ⇌ CC(Br)C(O)(C#N)C[N+](=O)[O-]: addition of hydrogen bromide to the C=C bond; -18.8
C=CC(O)(C#N)Cc1ccccc1 + methane (C) ⇌ C=CC(C)(O)C#N + toluene (Cc1ccccc1): exchange of groups with methane; 3.3
C=CC(O)(C#N)Cc1ccccc1 + water (O) ⇌ C=CC(O)(Cc1ccccc1)C(N)=O: addition of water to the C≡N bond; -23.5
C=CC(O)(C#N)Cc1ccccc1 + 1,3-butadiene (C=CC=C) ⇌ N#CC(O)(Cc1ccccc1)C1CC=CCC1: Diels-Alder reaction with 1,3-butadiene; -41.6
C=CC(O)(C#N)Cc1ccccc1 + hydrogen bromide (Br) ⇌ N#CC(O)(CCBr)Cc1ccccc1: addition of hydrogen bromide to the C=C bond; -18.6
C=CC(O)(C#N)Cc1ccccc1 + nitric acid (O[N+](=O)[O-]) ⇌ C=CC(O)(C#N)Cc1ccccc1[N+](=O)[O-] + water (O): nitration of the aromatic ring with nitric acid; -26.3
C=CC(O)(C#N)Cc1ccccc1 + hydrogen chloride (Cl) ⇌ CC(Cl)C(O)(C#N)Cc1ccccc1: addition of hydrogen chloride to the C=C bond; -17.6
C=CC(O)(C#N)Cc1ccccc1 + hydrogen bromide (Br) ⇌ CC(Br)C(O)(C#N)Cc1ccccc1: addition of hydrogen bromide to the C=C bond; -19.1
C=CC(O)(C#N)Cc1ccccc1 + water (O) ⇌ N#CC(O)(CCO)Cc1ccccc1: addition of water to the C=C bond; -12.5
C=CCC(C)(O)C#N + hydrogen chloride (Cl) ⇌ CC(Cl)CC(C)(O)C#N: addition of hydrogen chloride to the C=C bond; -16.5
C=CCC(C)(O)C#N + hydrogen chloride (Cl) ⇌ CC(O)(C#N)CCCCl: addition of hydrogen chloride to the C=C bond; -12.8
C=CCC(C)(O)C#N + methane (C) ⇌ 1-butene (C=CCC) + CC(O)C#N: exchange of groups with methane; 8.8
C=CCC(C)(O)C#N + chlorine (ClCl) ⇌ C=CC(Cl)C(C)(O)C#N + hydrogen chloride (Cl): chlorination of a saturated carbon; -28.1
C=CCC(C)(O)C#N + chlorine (ClCl) ⇌ C=CCC(O)(C#N)CCl + hydrogen chloride (Cl): chlorination of a saturated carbon; -25.7
C=CCC(C)(O)C#N + water (O) ⇌ C=CCC(C)(O)C(N)=O: addition of water to the C≡N bond; -22.2
C=CCC(C)(O)C#N + water (O) ⇌ CC(O)(C#N)CCCO: addition of water to the C=C bond; -8.3
C=CCC(C)(O)C#N + hydrogen bromide (Br) ⇌ CC(Br)CC(C)(O)C#N: addition of hydrogen bromide to the C=C bond; -18.1
C=CCC(O)(C#N)COC + chlorine (ClCl) ⇌ C=CCC(O)(C#N)COCCl + hydrogen chloride (Cl): chlorination of a saturated carbon; -30.6
C=CCC(O)(C#N)COC + hydrogen bromide (Br) ⇌ COCC(O)(C#N)CC(C)Br: addition of hydrogen bromide to the C=C bond; -17.9
C=CCC(O)(C#N)COC ⇌ C=CC=C(C#N)COC + water (O): loss of water; 5.2
C=CCC(O)(C#N)COC + methane (C) ⇌ C=CCC(O)COC + acetonitrile (CC#N): exchange of groups with methane; 0.8
C=CCC(O)(C#N)COC + hydrogen ([H][H]) ⇌ CCCC(O)(C#N)COC: hydrogenation of the C=C bond; -30.4
C=CCC(O)(C#N)COC + 1,3-butadiene (C=CC=C) ⇌ COCC(O)(C#N)CC1CC=CCC1: Diels-Alder reaction with 1,3-butadiene; -38.7
C=CCC(O)(C#N)COC + hydrogen chloride (Cl) ⇌ COCC(O)(C#N)CC(C)Cl: addition of hydrogen chloride to the C=C bond; -16.6
C=CCC(O)(C#N)COC + bromine (BrBr) ⇌ COCC(O)(C#N)CC(Br)CBr: addition of bromine to the C=C bond; -27.0
CC#CC(O)(C#N)CS + water (O) ⇌ CC#CC(O)(CS)C(N)=O: addition of water to the C≡N bond; -24.9
CC#CC(O)(C#N)CS + chlorine (ClCl) ⇌ N#CC(O)(C#CCCl)CS + hydrogen chloride (Cl): chlorination of a saturated carbon; -23.0
CC#CC(O)(C#N)CS ⇌ CC#CC(C#N)=CS + water (O): loss of water; 0.4
CC#CC(O)(C#N)CS + methane (C) ⇌ CC#CC + N#CC(O)CS: exchange of groups with methane; 0.2
CC#CC(O)(C#N)CS + chlorine (ClCl) ⇌ CC#CC(O)(C#N)C(S)Cl + hydrogen chloride (Cl): chlorination of a saturated carbon; -25.0
CC#CC(O)(C#N)CS + hydrogen ([H][H]) ⇌ CC=CC(O)(C#N)CS: hydrogenation of the C#C bond to C=C; -43.8
CC#CCC(O)(C#N)C1CCC1 + methane (C) ⇌ hydrogen cyanide (C#N) + CC#CCC(C)(O)C1CCC1: exchange of groups with methane; 5.1
CC#CCC(O)(C#N)C1CCC1 + chlorine (ClCl) ⇌ CC#CC(Cl)C(O)(C#N)C1CCC1 + hydrogen chloride (Cl): chlorination of a saturated carbon; -25.7
CC#CCC(O)(C#N)C1CCC1 + methane (C) ⇌ CC#CCC + N#CC(O)C1CCC1: exchange of groups with methane; 8.6
CC#CCC(O)(C#N)C1CCC1 + hydrogen ([H][H]) ⇌ CC#CCC(O)(C#N)CCCC: opening of the four-membered ring with hydrogen; -33.1
CC#CCC(O)(C#N)C1CCC1 ⇌ CC#CC=C(C#N)C1CCC1 + water (O): loss of water; 5.4
CC#CCC(O)(C#N)C1CCC1 + chlorine (ClCl) ⇌ CC#CCC(O)(C#N)C1(Cl)CCC1 + hydrogen chloride (Cl): chlorination of a saturated carbon; -30.3
CC#CCC(O)(C#N)C1CCC1 + water (O) ⇌ CC#CCC(O)(C(N)=O)C1CCC1: addition of water to the C≡N bond; -23.0
CC#CCC(O)(C#N)C1CCC1 ⇌ CC#CCC(C#N)=C1CCC1 + water (O): loss of water; 9.1
CC#CCC(O)(C#N)SC + methane (C) ⇌ CC#CCC(O)SC + acetonitrile (CC#N): exchange of groups with methane; -1.5
CC#CCC(O)(C#N)SC ⇌ CC#CC=C(C#N)SC + water (O): loss of water; 4.1
CC#CCC(O)(C#N)SC + chlorine (ClCl) ⇌ CC#CCC(O)(C#N)SCCl + hydrogen chloride (Cl): chlorination of a saturated carbon; -25.0
CC#CCC(O)(C#N)SC + hydrogen peroxide (OO) ⇌ CC#CCC(O)(C#N)S(C)=O + water (O): oxidation of the sulfur atom with hydrogen peroxide; -53.2
CC#CCC(O)(C#N)SC + water (O) ⇌ CC#CCC(O)(SC)C(N)=O: addition of water to the C≡N bond; -24.9
CC#CCC(O)(C#N)SC + chlorine (ClCl) ⇌ CC#CC(Cl)C(O)(C#N)SC + hydrogen chloride (Cl): chlorination of a saturated carbon; -24.0
CC#CCC(O)(C#N)SC + hydrogen ([H][H]) ⇌ CC=CCC(O)(C#N)SC: hydrogenation of the C#C bond to C=C; -39.6
CC(=O)C(O)(C#N)C[N+](=O)[O-] + chlorine (ClCl) ⇌ N#CC(O)(C[N+](=O)[O-])C(=O)CCl + hydrogen chloride (Cl): chlorination of a saturated carbon; -21.7
CC(=O)C(O)(C#N)C[N+](=O)[O-] + chlorine (ClCl) ⇌ CC(=O)C(O)(C#N)C(Cl)[N+](=O)[O-] + hydrogen chloride (Cl): chlorination of a saturated carbon; -21.7
CC(=O)C(O)(C#N)C[N+](=O)[O-] + hydrogen cyanide (C#N) ⇌ CC(O)(C#N)C(O)(C#N)C[N+](=O)[O-]: addition of hydrogen cyanide to the carbonyl group; -9.5
CC(=O)C(O)(C#N)C[N+](=O)[O-] + hydrogen ([H][H]) ⇌ CC(O)C(O)(C#N)C[N+](=O)[O-]: hydrogenation of the C=O bond; -18.1
CC(=O)C(O)(C#N)C[N+](=O)[O-] + methane (C) ⇌ CC(O)(C#N)C[N+](=O)[O-] + acetaldehyde (CC=O): exchange of groups with methane; 5.8
CC(=O)C(O)(C#N)C[N+](=O)[O-] + 3 hydrogen ([H][H]) ⇌ CC(=O)C(O)(C#N)CN + 2 water (O): reduction of the nitro group with hydrogen; -109.9
CC(=O)C(O)(C#N)C[N+](=O)[O-] + methane (C) ⇌ CC(=O)C(O)C#N + CC[N+](=O)[O-]: exchange of groups with methane; 2.2
CC(=O)C(O)(C#N)C[N+](=O)[O-] + methanol (CO) ⇌ COC(C)(O)C(O)(C#N)C[N+](=O)[O-]: addition of methanol to the carbonyl group; -10.8
CC(=O)CC(O)(C#N)CC#N + chlorine (ClCl) ⇌ CC(=O)C(Cl)C(O)(C#N)CC#N + hydrogen chloride (Cl): chlorination of a saturated carbon; -24.9
CC(=O)CC(O)(C#N)CC#N + methane (C) ⇌ CC(=O)CC(O)C#N + CCC#N: exchange of groups with methane; 4.4
CC(=O)CC(O)(C#N)CC#N + water (O) ⇌ CC(=O)CC(O)(CC#N)C(N)=O: addition of water to the C≡N bond; -25.4
CC(=O)CC(O)(C#N)CC#N + methylamine (CN) ⇌ CN=C(C)CC(O)(C#N)CC#N + water (O): imine formation with methylamine; -3.7
CC(=O)CC(O)(C#N)CC#N + chlorine (ClCl) ⇌ CC(=O)CC(O)(C#N)C(Cl)C#N + hydrogen chloride (Cl): chlorination of a saturated carbon; -21.9
CC(=O)CC(O)(C#N)CC#N + methanol (CO) ⇌ COC(C)(O)CC(O)(C#N)CC#N: addition of methanol to the carbonyl group; -7.5
CC(=O)CC(O)(C#N)CC#N + hydroxylamine (NO) ⇌ CC(CC(O)(C#N)CC#N)=NO + water (O): oxime formation; -10.8
CC(=O)CC(O)(C#N)CC#N ⇌ CC(=O)C=C(C#N)CC#N + water (O): loss of water; 12.9
CC(=O)CCC(O)(C#N)C#N + methanol (CO) ⇌ COC(C)(O)CCC(O)(C#N)C#N: addition of methanol to the carbonyl group; -8.8
CC(=O)CCC(O)(C#N)C#N ⇌ CC(=O)CC=C(C#N)C#N + water (O): loss of water; 5.3
CC(=O)CCC(O)(C#N)C#N + methane (C) ⇌ CC(O)(C#N)C#N + 2-butanone (CCC(C)=O): exchange of groups with methane; 5.3
CC(=O)CCC(O)(C#N)C#N + water (O) ⇌ CC(=O)CCC(O)(C#N)C(N)=O: addition of water to the C≡N bond; -28.0
CC(=O)CCC(O)(C#N)C#N + hydroxylamine (NO) ⇌ CC(CCC(O)(C#N)C#N)=NO + water (O): oxime formation; -10.6
CC(=O)CCC(O)(C#N)C#N + chlorine (ClCl) ⇌ N#CC(O)(C#N)CCC(=O)CCl + hydrogen chloride (Cl): chlorination of a saturated carbon; -22.9
CC(=O)CCC(O)(C#N)C#N + chlorine (ClCl) ⇌ CC(=O)C(Cl)CC(O)(C#N)C#N + hydrogen chloride (Cl): chlorination of a saturated carbon; -22.4
CC(=O)CCC(O)(C#N)C#N + methylamine (CN) ⇌ CN=C(C)CCC(O)(C#N)C#N + water (O): imine formation with methylamine; -4.1
CC(=O)CCC(O)(C#N)S(C)(=O)=O + chlorine (ClCl) ⇌ CC(=O)CCC(O)(C#N)S(=O)(=O)CCl + hydrogen chloride (Cl): chlorination of a saturated carbon; -19.9
CC(=O)CCC(O)(C#N)S(C)(=O)=O + methane (C) ⇌ hydrogen cyanide (C#N) + CC(=O)CCC(C)(O)S(C)(=O)=O: exchange of groups with methane; 1.7
CC(=O)CCC(O)(C#N)S(C)(=O)=O + hydrogen cyanide (C#N) ⇌ CC(O)(C#N)CCC(O)(C#N)S(C)(=O)=O: addition of hydrogen cyanide to the carbonyl group; -5.2
CC(=O)CCC(O)(C#N)S(C)(=O)=O + chlorine (ClCl) ⇌ CC(=O)C(Cl)CC(O)(C#N)S(C)(=O)=O + hydrogen chloride (Cl): chlorination of a saturated carbon; -26.1
CC(=O)CCC(O)(C#N)S(C)(=O)=O ⇌ CC(=O)CC=C(C#N)S(C)(=O)=O + water (O): loss of water; 13.0
CC(=O)CCC(O)(C#N)S(C)(=O)=O + water (O) ⇌ CC(=O)CCC(O)(C(N)=O)S(C)(=O)=O: addition of water to the C≡N bond; -23.0
CC(=O)CCC(O)(C#N)S(C)(=O)=O + hydroxylamine (NO) ⇌ CC(CCC(O)(C#N)S(C)(=O)=O)=NO + water (O): oxime formation; -5.4
CC(=O)CCC(O)(C#N)S(C)(=O)=O + hydrogen ([H][H]) ⇌ CC(O)CCC(O)(C#N)S(C)(=O)=O: hydrogenation of the C=O bond; -9.5
CC(=O)NC(C)(O)C#N + chlorine (ClCl) ⇌ CC(O)(C#N)NC(=O)CCl + hydrogen chloride (Cl): chlorination of a saturated carbon; -26.1
CC(=O)NC(C)(O)C#N + water (O) ⇌ CC(=O)NC(C)(O)C(N)=O: addition of water to the C≡N bond; -26.6
CC(=O)NC(C)(O)C#N ⇌ C=C(C#N)NC(C)=O + water (O): loss of water; 13.4
CC(=O)NC(C)(O)C#N + water (O) ⇌ acetic acid (CC(=O)O) + CC(N)(O)C#N: hydrolysis of the C(=O)-N bond; 3.8
CC(=O)NC(C)(O)C#N + methane (C) ⇌ ethane (CC) + CC(=O)NC(O)C#N: exchange of groups with methane; 8.4
CC(=O)NC(C)(O)C#N + chlorine (ClCl) ⇌ CC(=O)NC(O)(C#N)CCl + hydrogen chloride (Cl): chlorination of a saturated carbon; -25.9